## Conformers, computed (gas phase, atoms numbered as in the SMILES, hydrogens last, from a machine-learned potential, ±0.1 kcal/mol)

### O=C[C@@H](CCl)CC(=O)O

conformer,shape,relative energy (kcal/mol)
1,O1-C2-C3-C4 -143°; C2-C3-C4-Cl5 63°; C2-C3-C6-C7 165°; C3-C6-C7-O8 -6°; C6-C7-O9-H16 179°,0.00
2,O1-C2-C3-C4 -166°; C2-C3-C4-Cl5 -67°; C2-C3-C6-C7 -61°; C3-C6-C7-O8 2°; C6-C7-O9-H16 -179°,1.27
3,O1-C2-C3-C4 16°; C2-C3-C4-Cl5 73°; C2-C3-C6-C7 165°; C3-C6-C7-O8 -10°; C6-C7-O9-H16 179°,1.32
4,O1-C2-C3-C4 -129°; C2-C3-C4-Cl5 -64°; C2-C3-C6-C7 165°; C3-C6-C7-O8 -6°; C6-C7-O9-H16 179°,1.51
5,O1-C2-C3-C4 -99°; C2-C3-C4-Cl5 -62°; C2-C3-C6-C7 66°; C3-C6-C7-O8 8°; C6-C7-O9-H16 180°,1.52

### C=Cc1ncccc1N(C)C

conformer,shape,relative energy (kcal/mol)
1,C1-C2-C3-N4 -15°; C7-C8-N9-C10 -19°,0.00
2,C1-C2-C3-N4 -163°; C7-C8-N9-C10 17°,1.84
3,C1-C2-C3-N4 -3°; C7-C8-N9-C10 114°,4.23
4,C1-C2-C3-N4 138°; C7-C8-N9-C10 144°,6.29

### CO/C(CN)=N/Cc1cccs1

conformer,shape,relative energy (kcal/mol)
1,C1-O2-C3-C4 -175°; O2-C3-C4-N5 77°; C3-C4-N5-H18 -56°; C3-N6-C7-C8 74°; N6-C7-C8-C9 -130°,0.00
2,C1-O2-C3-C4 176°; O2-C3-C4-N5 -76°; C3-C4-N5-H18 -61°; C3-N6-C7-C8 -73°; N6-C7-C8-C9 -39°,0.82
3,C1-O2-C3-C4 176°; O2-C3-C4-N5 31°; C3-C4-N5-H18 -55°; C3-N6-C7-C8 -73°; N6-C7-C8-C9 140°,1.31
4,C1-O2-C3-C4 179°; O2-C3-C4-N5 20°; C3-C4-N5-H18 -53°; C3-N6-C7-C8 80°; N6-C7-C8-C9 -153°,1.37
5,C1-O2-C3-C4 -180°; O2-C3-C4-N5 -105°; C3-C4-N5-H18 64°; C3-N6-C7-C8 89°; N6-C7-C8-C9 -139°,1.74

### CC(C)S(C)(=O)=O

conformer,shape,relative energy (kcal/mol)
1,C1-C2-S4-C5 175°,0.00
2,C1-C2-S4-C5 64°,0.19

### COCn1ncc(NC(C)=O)n1

conformer,shape,relative energy (kcal/mol)
1,C1-O2-C3-N4 70°; O2-C3-N4-N5 -95°; C6-C7-N8-C9 0°; C7-N8-C9-C10 -179°,0.00
2,C1-O2-C3-N4 70°; O2-C3-N4-N5 84°; C6-C7-N8-C9 1°; C7-N8-C9-C10 179°,0.50
3,C1-O2-C3-N4 -180°; O2-C3-N4-N5 -92°; C6-C7-N8-C9 -3°; C7-N8-C9-C10 -179°,2.60
4,C1-O2-C3-N4 -69°; O2-C3-N4-N5 96°; C6-C7-N8-C9 -177°; C7-N8-C9-C10 -1°,3.69
5,C1-O2-C3-N4 -71°; O2-C3-N4-N5 94°; C6-C7-N8-C9 2°; C7-N8-C9-C10 -1°,3.70

### C=C[C@@H](OC(=O)CCCO)[Si](C)(C)C

conformer,shape,relative energy (kcal/mol)
1,C1-C2-C3-O4 -9°; C2-C3-O4-C5 -136°; C3-O4-C5-O6 -1°; O4-C5-C7-C8 166°; C5-C7-C8-C9 -79°; hydrogen bond O10-H···O6 2.19 Å,0.00
2,C1-C2-C3-O4 141°; C2-C3-O4-C5 -142°; C3-O4-C5-O6 2°; O4-C5-C7-C8 159°; C5-C7-C8-C9 -64°,1.73
3,C1-C2-C3-O4 -9°; C2-C3-O4-C5 -138°; C3-O4-C5-O6 -2°; O4-C5-C7-C8 170°; C5-C7-C8-C9 176°,2.20
4,C1-C2-C3-O4 -9°; C2-C3-O4-C5 -132°; C3-O4-C5-O6 -2°; O4-C5-C7-C8 -101°; C5-C7-C8-C9 -176°,2.95